A relaxed molecule: calculated positions (Å); atoms in the order of the SMILES, hydrogens last

{"atoms": ["C", "C", "C", "C", "C", "C", "C", "C", "C", "C", "C", "C", "C", "N", "C", "C", "H", "H", "H", "H", "H", "H", "H", "H", "H", "H", "H", "H", "H", "H", "H", "H", "H"],
 "positions": [[-3.728, 0.266, -2.173], [-2.696, -0.514, -1.355], [-3.446, -1.374, -0.33], [-1.904, -1.407, -2.315], [-1.799, 0.489, -0.656], [-0.681, 0.279, 0.063], [-0.08, -1.0, 0.404], [1.141, -1.181, 0.949], [2.159, -0.157, 1.21], [2.956, -0.27, 2.356], [3.93, 0.67, 2.648], [4.137, 1.742, 1.777], [5.149, 2.716, 2.069], [5.968, 3.499, 2.306], [3.372, 1.855, 0.616], [2.396, 0.912, 0.337], [-3.238, 0.888, -2.923], [-4.324, 0.914, -1.529], [-4.405, -0.418, -2.687], [-4.127, -2.055, -0.843], [-4.033, -0.745, 0.341], [-2.767, -1.967, 0.278], [-1.179, -2.029, -1.795], [-2.586, -2.064, -2.856], [-1.364, -0.802, -3.044], [-2.108, 1.525, -0.755], [-0.187, 1.158, 0.462], [-0.683, -1.886, 0.27], [1.408, -2.185, 1.256], [2.799, -1.102, 3.029], [4.533, 0.58, 3.539], [3.554, 2.674, -0.066], [1.83, 0.986, -0.58]]}

SMILES: CC(C)(C)/C=C\C=C/c1ccc(C#N)cc1